**Bond strengths (computed, gas phase, 298.15 K, machine-learned potential, ±2 kJ/mol)**

O=[N+]([O-])c1ncccc1-c1ccccc1

| bond | radicals formed | bond dissociation enthalpy (kJ/mol) |
| --- | --- | --- |
| C-C | O=[N+]([O-])c1[c]cccn1 + [c]1ccccc1 | 493 |
| C-H | O=[N+]([O-])c1nc[c]cc1-c1ccccc1 + [H] | 477 |
| C-H | O=[N+]([O-])c1ncc[c]c1-c1ccccc1 + [H] | 474 |
| C-H | O=[N+]([O-])c1ncccc1-c1cc[c]cc1 + [H] | 473 |
| C-H | O=[N+]([O-])c1ncccc1-c1c[c]ccc1 + [H] | 473 |
| C-H | O=[N+]([O-])c1ncccc1-c1[c]cccc1 + [H] | 473 |
| C-H | O=[N+]([O-])c1n[c]ccc1-c1ccccc1 + [H] | 458 |
| C-N | O=[N+][O-] + [c]1ncccc1-c1ccccc1 | 263 |

O=[N+]([O-])c1ncccc1CO

| bond | radicals formed | bond dissociation enthalpy (kJ/mol) |
| --- | --- | --- |
| C-H | O=[N+]([O-])c1nc[c]cc1CO + [H] | 478 |
| C-H | O=[N+]([O-])c1ncc[c]c1CO + [H] | 474 |
| C-H | O=[N+]([O-])c1n[c]ccc1CO + [H] | 458 |
| O-H | [O]Cc1cccnc1[N+](=O)[O-] + [H] | 445 |
| C-C | O=[N+]([O-])c1[c]cccn1 + [CH2]O | 427 |
| C-O | [CH2]c1cccnc1[N+](=O)[O-] + [OH] | 352 |
| C-H | O=[N+]([O-])c1ncccc1[CH]O + [H] | 351 |
| C-N | O=[N+][O-] + OCc1[c]nccc1 | 277 |